Calculated conformers of Cc1ccc(/C=C\C(=O)CC(N)=O)cc1 (gas phase, atoms numbered as in the SMILES, hydrogens last, machine-learned potential, ±0.4 kJ/mol)

| conformer | shape | energy above the lowest (kJ/mol) |
| --- | --- | --- |
| 1 | C4-C5-C6-C7 146°; C6-C7-C8-O9 143°; C7-C8-C10-C11 136°; C8-C10-C11-N12 37°; C10-C11-N12-H25 -7°; hydrogen bond N12-H···O9 2.01 Å | 0.00 |
| 2 | C4-C5-C6-C7 -37°; C6-C7-C8-O9 143°; C7-C8-C10-C11 135°; C8-C10-C11-N12 34°; C10-C11-N12-H25 -2°; hydrogen bond N12-H···O9 2.02 Å | 0.01 |
| 3 | C4-C5-C6-C7 146°; C6-C7-C8-O9 143°; C7-C8-C10-C11 138°; C8-C10-C11-N12 39°; C10-C11-N12-H25 -9°; hydrogen bond N12-H···O9 2.01 Å | 0.20 |
| 4 | C4-C5-C6-C7 144°; C6-C7-C8-O9 143°; C7-C8-C10-C11 136°; C8-C10-C11-N12 35°; C10-C11-N12-H25 -4°; hydrogen bond N12-H···O9 2.01 Å | 0.28 |
| 5 | C4-C5-C6-C7 139°; C6-C7-C8-O9 148°; C7-C8-C10-C11 -123°; C8-C10-C11-N12 -48°; C10-C11-N12-H25 17°; hydrogen bond N12-H···O9 2.04 Å | 5.77 |